Computed positions (Å), relaxed positions (Å), forces (eV/Å, ±0.009) and work on the way back, half of force times distance (eV), a distorted molecule. Atoms in the order of the SMILES, hydrogens last

CC(=O)N[C@@H]1C(=O)NC(=O)[C@H]1C(F)F:

Positions:
C1 2.06 1.58 1.99
C2 0.81 1.18 1.10
O3 -0.30 1.75 1.06
N4 1.20 0.08 0.29
C5 0.41 -0.42 -0.59
C6 -0.10 0.90 -1.46
O7 0.58 1.67 -2.06
N8 -1.54 0.67 -1.75
C9 -2.10 -0.28 -1.06
O10 -3.21 -0.53 -1.01
C11 -0.84 -1.03 -0.13
C12 -1.06 -2.48 -0.21
F13 -0.72 -2.70 -1.59
F14 -0.07 -2.97 0.62
H15 2.43 2.72 1.54
H16 1.62 1.99 3.03
H17 2.92 1.12 2.24
H18 2.20 -0.17 0.38
H19 0.80 -1.09 -1.27
H20 -2.02 1.28 -2.31
H21 -1.05 -0.70 0.97
H22 -2.02 -2.83 0.00

Relaxed positions:
C1 2.03 1.72 2.03
C2 0.95 1.19 1.15
O3 -0.17 1.67 1.10
N4 1.27 0.12 0.37
C5 0.34 -0.32 -0.64
C6 -0.11 0.84 -1.55
O7 0.59 1.67 -2.05
N8 -1.47 0.70 -1.73
C9 -2.07 -0.26 -0.94
O10 -3.24 -0.53 -0.92
C11 -0.97 -0.91 -0.11
C12 -1.05 -2.41 -0.22
F13 -0.81 -2.79 -1.51
F14 -0.09 -2.98 0.54
H15 2.46 2.61 1.56
H16 1.60 2.02 2.98
H17 2.83 1.00 2.20
H18 2.22 -0.19 0.32
H19 0.85 -1.04 -1.28
H20 -2.01 1.33 -2.31
H21 -1.13 -0.63 0.93
H22 -2.02 -2.81 0.07

Forces:
C1 -4.69 7.79 0.66
C2 1.35 -0.62 0.05
O3 2.87 -1.68 -0.04
N4 4.53 3.28 6.06
C5 -4.72 1.40 -4.24
C6 -1.90 -2.80 -2.03
O7 -0.13 0.24 0.87
N8 5.45 0.93 0.79
C9 6.62 -0.97 2.76
O10 -6.67 -2.18 0.41
C11 -5.38 2.79 2.25
C12 3.73 2.06 -1.83
F13 -0.43 -1.40 1.56
F14 -0.75 -1.28 -0.79
H15 -1.04 -3.23 0.97
H16 0.74 -1.08 -2.26
H17 2.50 -2.68 -0.02
H18 -1.18 0.11 -0.18
H19 1.62 -1.03 -1.73
H20 -1.47 1.81 -1.57
H21 0.16 -0.50 -1.98
H22 -1.21 -0.96 0.29

Work:
C1 0.63
C2 0.09
O3 0.25
N4 0.47
C5 0.34
C6 0.18
O7 0.00
N8 0.21
C9 0.26
O10 0.12
C11 0.54
C12 0.10
F13 0.14
F14 0.05
H15 0.17
H16 0.03
H17 0.05
H18 -0.01
H19 0.02
H20 0.04
H21 0.02
H22 0.00

Sum of the work: 3.71 eV. Energy above the relaxed shape: 3.87 eV